Heats of reaction (computed, gas phase, 298.15 K, from a machine-learned potential, ±3 kJ/mol)

reaction: type, reaction enthalpy (kJ/mol), Gibbs energy of reaction (kJ/mol), log10 K
- CCCC(C)CBr + ClCl = CCC(Cl)C(C)CBr + Cl: chlorination of a saturated carbon, -130.3, -126.4, 22.1
- CCCC(C)CBr + C = CCBr + CCCCC: exchange of groups with methane, 19.3, 10.2, -1.8
- CCCC(C)CBr + ClCl = CC(Cl)CC(C)CBr + Cl: chlorination of a saturated carbon, -137.5, -133.1, 23.3
- CCCC(C)CBr = C=C(C)CCC + Br: loss of hydrogen bromide, 64.4, 18.7, -3.3
- CCCC(C)CBr + Cl = CCCC(C)CCl + Br: exchange of bromine for chlorine, 9.8, 9.1, -1.6
- CCCC(C)CBr + N = CCCC(C)CN + Br: exchange of bromine for amino, 28.7, 28.8, -5.1
- CCCC(C)CC(C)(C)C + ClCl = CCC(Cl)C(C)CC(C)(C)C + Cl: chlorination of a saturated carbon, -134.2, -130.4, 22.8
- CCCC(C)CC(C)(C)C + ClCl = CC(Cl)CC(C)CC(C)(C)C + Cl: chlorination of a saturated carbon, -137.5, -132.6, 23.2
- CCCC(C)CC(C)(C)C + C = CC(C)(C)C + CCCC(C)C: exchange of groups with methane, -2.0, -7.2, 1.3
- CCCC(C)CC(C)=O + O = CCCC(C)CC(C)(O)O: hydration of the carbonyl group, -13.6, 38.6, -6.8
- CCCC(C)CC(C)=O + [H][H] = CCCC(C)CC(C)O: hydrogenation of the C=O bond, -53.7, -15.4, 2.7
- CCCC(C)CC(C)=O + CO = CCCC(C)CC(C)(O)OC: addition of methanol to the carbonyl group, -25.7, 34.4, -6.0
- CCCC(C)CC(C)=O + CN = CCCC(C)CC(C)=NC + O: imine formation with methylamine, 1.5, 6.7, -1.2
- CCCC(C)CC(C)=O + ClCl = CCCC(C)CC(=O)CCl + Cl: chlorination of a saturated carbon, -105.2, -101.7, 17.8
- CCCC(C)CC(C)=O + ClCl = CC(=O)CC(C)CC(C)Cl + Cl: chlorination of a saturated carbon, -134.4, -128.0, 22.4
- CCCC(C)CC(C)=O + C#N = CCCC(C)CC(C)(O)C#N: addition of hydrogen cyanide to the carbonyl group, -36.8, 13.6, -2.4
- CCCC(C)CC(C)=O + NO = CCCC(C)CC(C)=NO + O: oxime formation, -44.9, -38.1, 6.7
- CCCC(C)CC(C)C + ClCl = CC(C)CC(C)CCCCl + Cl: chlorination of a saturated carbon, -122.0, -116.5, 20.4
- CCCC(C)CC(C)C + ClCl = CCCC(C)C(Cl)C(C)C + Cl: chlorination of a saturated carbon, -129.6, -124.3, 21.8
- CCCC(C)CC(C)C + C = CC + CCCCCC(C)C: exchange of groups with methane, 14.1, 8.2, -1.4
- CCCC(C)CC(C)C + C = CC + CCCC(C)CCC: exchange of groups with methane, 17.7, 11.5, -2.0
- CCCC(C)CC(N)=O + O = CCCC(C)CC(=O)O + N: hydrolysis of the C(=O)-N bond, 2.2, 4.5, -0.8
- CCCC(C)CC(N)=O + ClCl = CCC(Cl)C(C)CC(N)=O + Cl: chlorination of a saturated carbon, -138.9, -131.7, 23.1
- CCCC(C)CC(N)=O + C = CC + CCCCCC(N)=O: exchange of groups with methane, 15.9, 11.6, -2.0
- CCCC(C)CC(N)=O + ClCl = CCCC(C)C(Cl)C(N)=O + Cl: chlorination of a saturated carbon, -126.4, -118.6, 20.8
- CCCC(C)CCC + ClCl = CCCC(C)C(Cl)CC + Cl: chlorination of a saturated carbon, -136.5, -130.9, 22.9
- CCCC(C)CCC + ClCl = CCCC(C)(Cl)CCC + Cl: chlorination of a saturated carbon, -142.9, -137.1, 24.0
- CCCC(C)CCC + C = CCC + CCCC(C)C: exchange of groups with methane, 8.0, 2.3, -0.4
- CCCC(C)CCO = C=CC(C)CCC + O: loss of water, 29.7, -17.1, 3.0
- CCCC(C)CCO + ClCl = CCCC(CCl)CCO + Cl: chlorination of a saturated carbon, -124.6, -121.4, 21.3
- CCCC(C)CCO = CCCC(C)CC=O + [H][H]: loss of hydrogen from the alcohol, 65.9, 29.2, -5.1
- CCCC(C)CCO + ClCl = CCCC(C)CC(O)Cl + Cl: chlorination of a saturated carbon, -147.2, -144.2, 25.3
- CCCC(C)CCO + C = CCCCC + CCCO: exchange of groups with methane, 13.4, 5.1, -0.9
- CCCC(C)CCl + ClCl = CC(Cl)CC(C)CCl + Cl: chlorination of a saturated carbon, -137.4, -133.0, 23.3
- CCCC(C)CCl + ClCl = CC(CCl)CCCCl + Cl: chlorination of a saturated carbon, -119.9, -115.5, 20.2
- CCCC(C)CCl + C = CCCC(C)C + CCl: exchange of groups with methane, 21.5, 15.2, -2.7
- CCCC(C)CCl + O = CCCC(C)CO + Cl: exchange of chlorine for hydroxyl, 29.9, 29.9, -5.2
- CCCC(C)CCl = C=C(C)CCC + Cl: loss of hydrogen chloride, 54.7, 9.6, -1.7